## Computed electron affinities of radicals (gas phase, 298.15 K, ±2 kJ/mol)

radical,anion,electron affinity (kJ/mol)
CN(C)c1cscc1[O],CN(C)c1cscc1[O-],189.6